Tautomers, calculated (gas phase, 298.15 K, machine-learned potential, ±0.5 kcal/mol)

tautomer A: tautomer B | ΔH (A to B) (kcal/mol) | ΔG (A to B) (kcal/mol) | B at equilibrium (%)
C=COC(C=CC#CC)=CO: C=COC(C=O)C=CC#CC | 0.0 | -0.1 | 52